Electron affinities of radicals, computed (isolated molecules, 298.15 K, machine-learned potential, ±1.9 kJ/mol)

radical: anion, electron affinity (kJ/mol)
[O]c1nnns1: [O-]c1nnns1, 371.3
[O]C(=O)N1CC1F: O=C([O-])N1CC1F, 375.8
[O]c1cc(F)[nH]n1: [O-]c1cc(F)[nH]n1, 217.1
OC1=N[N]C(F)=C1: Oc1cc(F)[n-]n1, 275.1
C=C(C)[CH]C(=O)Cl: C=C(C)[CH-]C(=O)Cl, 238.5
[O]C(CF)C1CCC1: [O-]C(CF)C1CCC1, 230.8
[C]#CN1CC(N)CC1=O: [C-]#CN1CC(N)CC1=O, 272.7
C#CN1CC([NH])CC1=O: C#CN1CC([NH-])CC1=O, 156.9
C#CN1CC(N)[CH]C1=O: C#CN1CC(N)[CH-]C1=O, 204.4
FC(F)[N]c1nnns1: FC(F)[N-]c1nnns1, 371.8